**Calculated binding of pairs of molecules (isolated molecules, best geometry found, against the relaxed molecules far apart, from a machine-learned potential, ±0.004 eV)**

pair	energy gained on contact (eV)	closest contact
O=C([SiH3])C(=O)S with S	0.130	H···H 2.91 Å
C#C/C=C/C=O with C1CO1	0.216	O···H 2.56 Å
[C-]#N with C=CC=O	0.581	N···H 2.28 Å